Calculated bond dissociation enthalpies (gas phase, 298.15 K, ±0.4 kcal/mol):

C=CCCCCOC:

{"bond": "C-C", "radicals_formed": "[CH]=C (vinyl radical) + [CH2]CCCOC", "bond_dissociation_enthalpy_kcal_per_mol": 100.3}
{"bond": "C-C", "radicals_formed": "[CH2]C=C (allyl radical) + [CH2]CCOC", "bond_dissociation_enthalpy_kcal_per_mol": 74.8}
{"bond": "C-C", "radicals_formed": "[CH2]CC=C + [CH2]COC", "bond_dissociation_enthalpy_kcal_per_mol": 90.2}
{"bond": "C-C", "radicals_formed": "[CH2]CCC=C + [CH2]OC", "bond_dissociation_enthalpy_kcal_per_mol": 86.7}
{"bond": "C-O", "radicals_formed": "[CH2]CCCC=C + C[O] (methoxy radical)", "bond_dissociation_enthalpy_kcal_per_mol": 86.0}
{"bond": "C-O", "radicals_formed": "C=CCCCC[O] + [CH3] (methyl radical)", "bond_dissociation_enthalpy_kcal_per_mol": 83.5}
{"bond": "C-H", "radicals_formed": "[CH]=CCCCCOC + [H] (hydrogen atom)", "bond_dissociation_enthalpy_kcal_per_mol": 111.1}
{"bond": "C-H", "radicals_formed": "C=[C]CCCCOC + [H] (hydrogen atom)", "bond_dissociation_enthalpy_kcal_per_mol": 107.6}
{"bond": "C-H", "radicals_formed": "C=C[CH]CCCOC + [H] (hydrogen atom)", "bond_dissociation_enthalpy_kcal_per_mol": 84.1}
{"bond": "C-H", "radicals_formed": "C=CC[CH]CCOC + [H] (hydrogen atom)", "bond_dissociation_enthalpy_kcal_per_mol": 99.5}
{"bond": "C-H", "radicals_formed": "C=CCC[CH]COC + [H] (hydrogen atom)", "bond_dissociation_enthalpy_kcal_per_mol": 100.1}
{"bond": "C-H", "radicals_formed": "C=CCCC[CH]OC + [H] (hydrogen atom)", "bond_dissociation_enthalpy_kcal_per_mol": 95.1}
{"bond": "C-H", "radicals_formed": "[CH2]OCCCCC=C + [H] (hydrogen atom)", "bond_dissociation_enthalpy_kcal_per_mol": 96.0}

C=CCCCF:

{"bond": "C-C", "radicals_formed": "[CH]=C (vinyl radical) + [CH2]CCF", "bond_dissociation_enthalpy_kcal_per_mol": 100.6}
{"bond": "C-C", "radicals_formed": "[CH2]C=C (allyl radical) + [CH2]CF", "bond_dissociation_enthalpy_kcal_per_mol": 75.9}
{"bond": "C-C", "radicals_formed": "[CH2]CC=C + [CH2]F", "bond_dissociation_enthalpy_kcal_per_mol": 92.4}
{"bond": "C-F", "radicals_formed": "[CH2]CCC=C + [F] (fluorine atom)", "bond_dissociation_enthalpy_kcal_per_mol": 113.5}
{"bond": "C-H", "radicals_formed": "[CH]=CCCCF + [H] (hydrogen atom)", "bond_dissociation_enthalpy_kcal_per_mol": 111.5}
{"bond": "C-H", "radicals_formed": "C=[C]CCCF + [H] (hydrogen atom)", "bond_dissociation_enthalpy_kcal_per_mol": 107.7}
{"bond": "C-H", "radicals_formed": "C=C[CH]CCF + [H] (hydrogen atom)", "bond_dissociation_enthalpy_kcal_per_mol": 85.8}
{"bond": "C-H", "radicals_formed": "C=CC[CH]CF + [H] (hydrogen atom)", "bond_dissociation_enthalpy_kcal_per_mol": 100.5}
{"bond": "C-H", "radicals_formed": "C=CCC[CH]F + [H] (hydrogen atom)", "bond_dissociation_enthalpy_kcal_per_mol": 99.8}

C=CCCCOC:

{"bond": "C-C", "radicals_formed": "[CH]=C (vinyl radical) + [CH2]CCOC", "bond_dissociation_enthalpy_kcal_per_mol": 100.7}
{"bond": "C-C", "radicals_formed": "[CH2]C=C (allyl radical) + [CH2]COC", "bond_dissociation_enthalpy_kcal_per_mol": 75.8}
{"bond": "C-C", "radicals_formed": "[CH2]CC=C + [CH2]OC", "bond_dissociation_enthalpy_kcal_per_mol": 87.1}
{"bond": "C-O", "radicals_formed": "[CH2]CCC=C + C[O] (methoxy radical)", "bond_dissociation_enthalpy_kcal_per_mol": 86.4}
{"bond": "C-O", "radicals_formed": "C=CCCC[O] + [CH3] (methyl radical)", "bond_dissociation_enthalpy_kcal_per_mol": 83.7}
{"bond": "C-H", "radicals_formed": "[CH]=CCCCOC + [H] (hydrogen atom)", "bond_dissociation_enthalpy_kcal_per_mol": 111.4}
{"bond": "C-H", "radicals_formed": "C=[C]CCCOC + [H] (hydrogen atom)", "bond_dissociation_enthalpy_kcal_per_mol": 107.5}
{"bond": "C-H", "radicals_formed": "C=C[CH]CCOC + [H] (hydrogen atom)", "bond_dissociation_enthalpy_kcal_per_mol": 86.0}
{"bond": "C-H", "radicals_formed": "C=CC[CH]COC + [H] (hydrogen atom)", "bond_dissociation_enthalpy_kcal_per_mol": 100.4}
{"bond": "C-H", "radicals_formed": "C=CCC[CH]OC + [H] (hydrogen atom)", "bond_dissociation_enthalpy_kcal_per_mol": 95.3}
{"bond": "C-H", "radicals_formed": "[CH2]OCCCC=C + [H] (hydrogen atom)", "bond_dissociation_enthalpy_kcal_per_mol": 96.1}

C=CCCCOC(C)=O:

{"bond": "C-C", "radicals_formed": "[CH]=C (vinyl radical) + [CH2]CCOC(C)=O", "bond_dissociation_enthalpy_kcal_per_mol": 100.8}
{"bond": "C-C", "radicals_formed": "[CH2]C=C (allyl radical) + [CH2]COC(C)=O", "bond_dissociation_enthalpy_kcal_per_mol": 76.0}
{"bond": "C-C", "radicals_formed": "[CH2]CC=C + [CH2]OC(C)=O", "bond_dissociation_enthalpy_kcal_per_mol": 89.9}
{"bond": "C-O", "radicals_formed": "[CH2]CCC=C + CC([O])=O", "bond_dissociation_enthalpy_kcal_per_mol": 89.6}
{"bond": "C-O", "radicals_formed": "C=CCCC[O] + C[C]=O (acetyl radical)", "bond_dissociation_enthalpy_kcal_per_mol": 99.9}
{"bond": "C-C", "radicals_formed": "C=CCCCO[C]=O + [CH3] (methyl radical)", "bond_dissociation_enthalpy_kcal_per_mol": 93.8}
{"bond": "C-H", "radicals_formed": "[CH]=CCCCOC(C)=O + [H] (hydrogen atom)", "bond_dissociation_enthalpy_kcal_per_mol": 111.6}
{"bond": "C-H", "radicals_formed": "C=[C]CCCOC(C)=O + [H] (hydrogen atom)", "bond_dissociation_enthalpy_kcal_per_mol": 107.7}
{"bond": "C-H", "radicals_formed": "C=C[CH]CCOC(C)=O + [H] (hydrogen atom)", "bond_dissociation_enthalpy_kcal_per_mol": 85.9}
{"bond": "C-H", "radicals_formed": "C=CC[CH]COC(C)=O + [H] (hydrogen atom)", "bond_dissociation_enthalpy_kcal_per_mol": 100.2}
{"bond": "C-H", "radicals_formed": "C=CCC[CH]OC(C)=O + [H] (hydrogen atom)", "bond_dissociation_enthalpy_kcal_per_mol": 98.3}
{"bond": "C-H", "radicals_formed": "[CH2]C(=O)OCCCC=C + [H] (hydrogen atom)", "bond_dissociation_enthalpy_kcal_per_mol": 98.5}

C=CCCC[N+](=O)[O-]:

{"bond": "C-C", "radicals_formed": "[CH]=C (vinyl radical) + [CH2]CC[N+](=O)[O-]", "bond_dissociation_enthalpy_kcal_per_mol": 101.2}
{"bond": "C-C", "radicals_formed": "[CH2]C=C (allyl radical) + [CH2]C[N+](=O)[O-]", "bond_dissociation_enthalpy_kcal_per_mol": 76.8}
{"bond": "C-C", "radicals_formed": "[CH2]CC=C + [CH2][N+](=O)[O-]", "bond_dissociation_enthalpy_kcal_per_mol": 91.6}
{"bond": "C-H", "radicals_formed": "[CH]=CCCC[N+](=O)[O-] + [H] (hydrogen atom)", "bond_dissociation_enthalpy_kcal_per_mol": 111.6}
{"bond": "C-H", "radicals_formed": "C=[C]CCC[N+](=O)[O-] + [H] (hydrogen atom)", "bond_dissociation_enthalpy_kcal_per_mol": 107.9}
{"bond": "C-H", "radicals_formed": "C=C[CH]CC[N+](=O)[O-] + [H] (hydrogen atom)", "bond_dissociation_enthalpy_kcal_per_mol": 86.6}
{"bond": "C-H", "radicals_formed": "C=CC[CH]C[N+](=O)[O-] + [H] (hydrogen atom)", "bond_dissociation_enthalpy_kcal_per_mol": 99.8}
{"bond": "C-H", "radicals_formed": "C=CCC[CH][N+](=O)[O-] + [H] (hydrogen atom)", "bond_dissociation_enthalpy_kcal_per_mol": 97.0}
{"bond": "C-N", "radicals_formed": "[CH2]CCC=C + O=[N+][O-]", "bond_dissociation_enthalpy_kcal_per_mol": 62.9}

C=CCCOC:

{"bond": "C-C", "radicals_formed": "[CH]=C (vinyl radical) + [CH2]COC", "bond_dissociation_enthalpy_kcal_per_mol": 101.0}
{"bond": "C-C", "radicals_formed": "[CH2]C=C (allyl radical) + [CH2]OC", "bond_dissociation_enthalpy_kcal_per_mol": 72.0}
{"bond": "C-O", "radicals_formed": "[CH2]CC=C + C[O] (methoxy radical)", "bond_dissociation_enthalpy_kcal_per_mol": 86.1}
{"bond": "C-O", "radicals_formed": "C=CCC[O] + [CH3] (methyl radical)", "bond_dissociation_enthalpy_kcal_per_mol": 83.7}
{"bond": "C-H", "radicals_formed": "[CH]=CCCOC + [H] (hydrogen atom)", "bond_dissociation_enthalpy_kcal_per_mol": 111.5}
{"bond": "C-H", "radicals_formed": "C=[C]CCOC + [H] (hydrogen atom)", "bond_dissociation_enthalpy_kcal_per_mol": 108.0}
{"bond": "C-H", "radicals_formed": "C=C[CH]COC + [H] (hydrogen atom)", "bond_dissociation_enthalpy_kcal_per_mol": 86.4}
{"bond": "C-H", "radicals_formed": "C=CC[CH]OC + [H] (hydrogen atom)", "bond_dissociation_enthalpy_kcal_per_mol": 95.2}
{"bond": "C-H", "radicals_formed": "[CH2]OCCC=C + [H] (hydrogen atom)", "bond_dissociation_enthalpy_kcal_per_mol": 96.2}